## Geometry (calculated, gas phase, Å, at the energy minimum)

### C=C/C=C(\C(C)=O)C(=O)P(C)C, C9H13O2P

Rotational constants (GHz): 1.042, 0.585, 0.427

25
C=C/C=C(\C(C)=O)C(=O)P(C)C
C 0.0152 -0.7064 0.6407
C -0.5420 -2.7049 -0.8826
H -2.8256 1.3978 -1.6967
O 0.5182 -2.9448 1.2309
O -2.2562 -0.4950 0.0563
H 4.0950 -0.2652 2.7531
C 3.1773 0.1480 2.3618
C 1.0318 -0.0578 1.2524
H 1.0927 1.4625 -1.3278
C 0.0293 -2.1927 0.4132
H -0.2964 1.0636 -2.3626
C 2.2552 -0.6300 1.7771
H 0.9367 1.0186 1.3685
H -3.4029 2.0999 -0.1803
P -0.9979 1.8901 -0.1435
H -1.6285 -2.6949 -0.8218
C -2.6223 2.1496 -0.9360
H -0.1875 -3.7181 -1.0454
C 0.0913 1.7673 -1.6257
H -0.2561 -2.0616 -1.7147
H 2.4014 -1.6963 1.6969
H 0.1593 2.7539 -2.0824
C -1.1780 0.0581 0.1847
H -2.6343 3.1439 -1.3813
H 3.0245 1.2145 2.4655

### C=C/C=C(/C(C)=O)C(=O)c1ccc(Cl)cc1, C13H11ClO2

Rotational constants (GHz): 0.784, 0.250, 0.222

27
C=C/C=C(/C(C)=O)C(=O)c1ccc(Cl)cc1
O 3.3382 -1.4192 1.0867
C -0.4847 1.4022 0.2039
H 4.2967 -0.6684 -1.0956
H -1.2266 3.2601 1.0045
C -0.8065 -1.5587 1.7845
C -1.2393 -1.9444 2.9928
H 2.8265 0.2632 -1.4870
H 1.3074 -1.7805 2.2400
C 0.6052 -1.4777 1.4699
H -2.2929 -2.0046 3.2201
H -2.8804 2.0701 -2.7582
C -2.2076 1.8711 -1.9375
H -1.4466 0.0264 -2.7347
C 2.6344 -1.1079 0.1483
C 1.1377 -1.0878 0.2957
H -1.5247 -1.3008 1.0161
C -1.2723 2.5467 0.1956
C -0.5492 0.4914 -0.8508
Cl -3.1115 4.1870 -0.8938
C 3.2159 -0.7087 -1.1792
H 0.1824 1.2203 1.0345
H -0.5404 -2.2102 3.7745
C 0.3041 -0.7293 -0.8943
C -2.1271 2.7679 -0.8754
O 0.3566 -1.4208 -1.8954
C -1.4131 0.7371 -1.9214
H 2.9178 -1.4246 -1.9436

### C=C/C=C(\C(C)=O)C(=O)c1ccc([N+](=O)[O-])cc1, C13H11NO4

Rotational constants (GHz): 0.818, 0.201, 0.176

29
C=C/C=C(\C(C)=O)C(=O)c1ccc([N+](=O)[O-])cc1
C 1.3682 2.5752 -1.2498
O -3.4360 -3.3471 3.0841
H 0.4407 4.2127 -2.2233
N -3.1415 -3.2043 1.9076
O -0.0258 2.3073 1.2531
C 1.7916 0.1423 -0.7907
C 0.1191 1.3025 0.5800
C -1.0914 -0.1103 2.2190
C 2.8499 -0.0607 -1.7590
O 2.4605 2.8242 -1.7158
H 4.2172 -1.4342 -2.6039
C -1.1164 -0.8043 -0.0956
C -1.8860 -1.1927 2.5622
C 1.1082 1.2808 -0.5300
C 0.2150 3.5304 -1.4097
C 3.4315 -1.2624 -1.8838
H 0.0843 4.0898 -0.4852
H -0.7728 0.5999 2.9680
H -0.7170 3.0003 -1.6032
C -1.9316 -1.8808 0.2292
H 3.1623 0.7741 -2.3660
H 3.1353 -2.0956 -1.2594
H 1.5258 -0.7392 -0.2156
H -0.8262 -0.6461 -1.1242
C -2.2912 -2.0568 1.5550
H -2.1971 -1.3730 3.5786
O -3.4980 -3.9417 1.0013
H -2.2859 -2.5726 -0.5181
C -0.6927 0.0824 0.8951